Torsional profiles (calculated, isolated molecules, the rest relaxed at each angle, atoms numbered as in the SMILES, hydrogens last, from a machine-learned potential, ±0.4 kJ/mol)

**CC=C=C[S@@](C)=O**

C3-C4-S5-C6 angle (degrees): energy (kJ/mol)
- 0: 3
- 15: 2
- 30: 3
- 45: 4
- 60: 5
- 75: 4
- 90: 3
- 105: 1
- 120: 0
- 135: 1
- 150: 3
- 165: 6
- 180: 9
- 195: 9
- 210: 6
- 225: 3
- 240: 1
- 255: 1
- 270: 3
- 285: 5
- 300: 7
- 315: 6
- 330: 5
- 345: 4

**CP(C)[C@@H]1CC1=O**

C1-P2-C4-C5 angle (degrees): energy (kJ/mol)
- 0: 12
- 15: 7
- 30: 4
- 45: 2
- 60: 4
- 75: 8
- 90: 10
- 105: 8
- 120: 5
- 135: 2
- 150: 2
- 165: 3
- 180: 6
- 195: 9
- 210: 9
- 225: 6
- 240: 2
- 255: 0
- 270: 0
- 285: 3
- 300: 9
- 315: 15
- 330: 18
- 345: 16

**C#CCC1C=CC=CC=C1**

C2-C3-C4-C5 angle (degrees): energy (kJ/mol)
- 0: 20
- 15: 17
- 30: 10
- 45: 3
- 60: 0
- 75: 2
- 90: 9
- 105: 15
- 120: 17
- 135: 14
- 150: 8
- 165: 3
- 180: 1
- 195: 3
- 210: 8
- 225: 14
- 240: 17
- 255: 15
- 270: 9
- 285: 2
- 300: 0
- 315: 3
- 330: 10
- 345: 17